# Computed geometry (gas phase, Å, at the energy minimum)

## CC(=O)[C@@]1(C#N)CCN1, C6H8N2O

Rotational constants (GHz): 1.969, 1.798, 1.204

17
CC(=O)[C@@]1(C#N)CCN1
C 1.1635 -0.2820 0.7572
H 0.6911 -1.0844 2.8027
H 1.6326 0.6827 0.5848
C 0.2959 -0.4470 2.0169
O -1.6119 1.3043 0.1709
N -0.7526 -1.0962 1.1894
H -1.6825 -0.7216 1.3409
H -0.5410 2.3828 -1.8757
C -0.7698 0.7680 -0.5088
H -0.6952 0.7797 -2.6270
C -0.2577 1.3383 -1.7989
H -0.0163 0.5103 2.4341
C -0.1513 -0.5570 -0.0324
C -0.0540 -1.5026 -1.1476
H 0.8231 1.2257 -1.8754
H 1.8844 -1.0814 0.6195
N 0.0416 -2.2194 -2.0505

## C=C(C)[C@@H]1[C@H]2[C@@H](CCO)[C@@H]12, C9H14O

Rotational constants (GHz): 2.604, 0.719, 0.642

24
C=C(C)[C@@H]1[C@H]2[C@@H](CCO)[C@@H]12
C -0.0930 3.0299 -1.0668
C 0.5137 2.3333 0.1392
C -1.7998 -2.3252 1.1989
C 0.3703 -3.0101 0.2033
H 1.1977 3.0161 0.6482
C -0.4607 -2.0391 0.5902
H 0.6821 3.2145 -1.8199
C 0.6207 -0.1524 -0.7856
O -1.1629 2.2869 -1.6275
C -0.1296 -0.5912 0.4403
H -0.5125 3.9928 -0.7817
H 2.1326 -0.7778 0.8439
H -2.5948 -1.8797 0.5986
H 1.3335 -2.7930 -0.2385
H -1.8693 -1.8861 2.1953
H 0.1005 -4.0498 0.3203
H -1.9800 -3.3947 1.2768
H 0.8805 -0.7638 -1.6325
C 1.2999 -0.1623 0.5528
H -0.8957 0.0760 0.8231
H -0.2842 2.0948 0.8426
H 2.2269 1.3109 -0.7442
C 1.2815 1.0897 -0.2555
H -0.8575 1.3802 -1.7212

## C=C(C)[C@@H](N)C(=O)NC, C6H12N2O

Rotational constants (GHz): 2.347, 1.174, 0.994

21
C=C(C)[C@@H](N)C(=O)NC
H 0.5981 3.1789 -0.7551
O -1.3558 0.4019 1.5087
N -0.2949 -1.2651 -1.4810
H -1.6729 0.3100 -1.0093
H 1.8812 -0.1475 -1.7075
H -1.0321 2.7148 -1.2664
C -0.6749 -0.0588 -0.7523
H 0.3894 -2.7564 2.6762
C -0.1881 2.4375 -0.6324
H -1.0687 -1.9163 -1.4980
H -0.8102 -1.5102 3.0724
H 0.9034 -1.0972 3.0368
H 2.2144 1.6704 -1.6298
H -0.5452 2.4541 0.3969
C 1.5318 0.8473 -1.4727
H -0.0801 -1.0268 -2.4400
C -0.7270 -0.3264 0.7566
C 0.1312 -1.7069 2.5670
C 0.3073 1.0698 -0.9901
H 0.5096 -1.8784 0.4558
N -0.0166 -1.3948 1.1641

## C=C(CN)CO/C=C\C#N, C7H10N2O

Rotational constants (GHz): 2.125, 0.737, 0.623

20
C=C(CN)CO/C=C\C#N
C 0.4285 1.9988 1.1158
N 0.8432 -3.5828 -2.2328
C -0.4232 -0.2827 1.6386
H 0.1932 -0.1528 2.5331
N -1.8460 -0.4795 1.9150
H -1.9375 0.5840 -0.5246
H 0.5444 2.8462 0.4531
C 1.6695 -1.1363 -2.2332
C -0.2455 0.9103 0.7424
H -0.0648 -1.1707 1.1160
C 0.9219 -0.1210 -1.7768
O -0.3324 -0.2959 -1.3488
H -2.1688 0.1957 2.5947
H -2.0103 -1.3979 2.3018
C -0.8793 0.8111 -0.6117
C 1.2011 -2.4806 -2.2351
H 0.8762 2.0704 2.0979
H 2.6594 -0.9391 -2.6099
H -0.7418 1.7328 -1.1804
H 1.3124 0.8900 -1.7550

## COc1ccc(/C=C/C(=O)OCC(C)(C)C)cc1, C15H20O3

Rotational constants (GHz): 1.504, 0.113, 0.108

38
COc1ccc(/C=C/C(=O)OCC(C)(C)C)cc1
C 4.8775 0.6049 3.3176
C 3.6382 1.0530 2.5468
H 3.1834 2.2696 0.8096
H -5.4491 -1.4383 -5.1295
H -2.1992 1.1560 -0.8546
C -2.0419 -0.9175 -1.4337
O 1.5287 -1.9916 0.7282
O 1.7827 0.1702 1.2961
H -2.2144 -2.9099 -2.1929
C 4.0512 1.9561 1.3878
H 3.6312 -0.7479 1.3425
H 3.1892 2.6789 3.8968
C -4.3845 -0.4200 -2.8992
C 2.6926 1.8008 3.4826
C -2.6384 0.3540 -1.4312
C -0.0607 -0.3641 -0.0078
H 4.5533 2.8481 1.7638
H -0.4964 -2.2602 -0.7094
C -6.1261 -1.0780 -4.3534
H 4.7388 1.4368 0.7184
C -0.8230 -1.2258 -0.6954
O -5.5109 -0.0734 -3.5690
H 1.7995 2.1302 2.9541
H 2.3829 1.1641 4.3129
C -3.8148 -1.6882 -2.9147
H -4.2540 -2.4931 -3.4827
C 2.9679 -0.2025 2.0148
H -6.4513 -1.9165 -3.7357
H 2.6866 -0.8727 2.8289
C 1.1440 -0.8474 0.6891
H -6.9895 -0.6101 -4.8132
H 4.6084 -0.0397 4.1555
C -3.7889 0.6008 -2.1488
H -4.2530 1.5763 -2.1474
H 5.5651 0.0560 2.6726
C -2.6540 -1.9211 -2.1801
H -0.2786 0.6914 0.0659
H 5.4071 1.4708 3.7150

## COc1ccc(/C=C\C(=O)OCC(C)(C)C)cc1, C15H20O3

Rotational constants (GHz): 0.506, 0.314, 0.233

38
COc1ccc(/C=C\C(=O)OCC(C)(C)C)cc1
H -0.2829 0.9861 -3.2223
O -0.0328 -0.5472 -1.8592
H -2.4783 3.2299 -1.2504
H -2.5855 -0.4827 -1.7285
C -0.2006 0.8497 -2.1432
H 2.2810 0.6888 1.7703
H 1.2236 -4.0747 -0.6362
H 1.3327 -3.2433 -2.8654
H -2.1949 1.5063 0.5931
H -3.5741 0.9549 -1.4504
C 0.8935 -0.6342 2.7626
H -0.2726 -3.5280 1.4499
C 1.7774 -0.9970 0.5559
H -1.1643 0.0923 0.3312
C -1.4483 1.3397 -1.4267
H -2.7893 0.7137 -3.0133
H 1.1844 1.6645 5.0274
H 2.4224 -0.6754 -0.2517
C -2.6717 0.5827 -1.9362
C 1.1576 -2.5568 -2.0488
H -0.4305 -2.1418 3.4953
H 0.6878 1.3839 -1.7990
C 1.0599 -2.1835 0.4304
C -1.5934 2.8264 -1.7428
H -0.7267 3.3897 -1.3936
H 2.5191 1.1098 3.9944
C 1.1382 -3.0040 -0.7862
C 0.2798 -2.5998 1.5158
C 1.7046 -0.2211 1.7091
H 1.1394 1.9809 3.2792
C 1.4413 1.2699 4.0505
C 0.1842 -1.8330 2.6624
O 0.7358 0.0502 3.9249
C -1.3030 1.1435 0.0805
H -0.4432 1.6965 0.4630
C 1.0079 -1.1383 -2.4597
O 1.7210 -0.5915 -3.2663
H -1.6994 2.9930 -2.8158